Proton affinities (computed, gas phase, 298.15 K, machine-learned potential, ±2 kJ/mol)

C=CCCC(=O)NC

| ion formed | atom | proton affinity (kJ/mol) |
| --- | --- | --- |
| C=CCCC(=[OH+])NC | O | 922 |

C=CCNC(=O)CBr

| ion formed | atom | proton affinity (kJ/mol) |
| --- | --- | --- |
| C=CCNC(=[OH+])CBr | O | 873 |

C=CCNC(=O)CC#N

| ion formed | atom | proton affinity (kJ/mol) |
| --- | --- | --- |
| C=CCNC(=[OH+])CC#N | O | 844 |
| C=CCNC(=O)CC#[NH+] | N | 792 |

C=CCNC(=O)CC=C

| ion formed | atom | proton affinity (kJ/mol) |
| --- | --- | --- |
| C=CCNC(=[OH+])CC=C | O | 909 |

C=CCNC(=O)CC=O

| ion formed | atom | proton affinity (kJ/mol) |
| --- | --- | --- |
| C=CCNC(=[OH+])CC=O | O | 901 |

C=CCNC(=O)CCC

| ion formed | atom | proton affinity (kJ/mol) |
| --- | --- | --- |
| C=CCNC(=[OH+])CCC | O | 909 |